**Reaction energies (computed, isolated molecules, 298.15 K, ±4 kJ/mol)**

| reaction | type | reaction enthalpy (kJ/mol) |
| --- | --- | --- |
| CC1C(=O)NC(=O)C1c1ccncc1Cl + Cl -> CC1C(=O)NC(=O)C1c1ccncc1 + ClCl | reverse of the chlorination of the aromatic ring | 122.1 |
| CC1C(=O)NC(=O)C1c1ccnc(Cl)c1 + Cl -> CC1C(=O)NC(=O)C1c1ccncc1 + ClCl | reverse of the chlorination of the aromatic ring | 128.2 |
| CC1(Cl)C(=O)NC(=O)C1c1ccncc1 + Cl -> CC1C(=O)NC(=O)C1c1ccncc1 + ClCl | reverse of the chlorination of a saturated carbon | 111.7 |
| O=C1NC(=O)C(c2ccncc2)C1CCl + Cl -> CC1C(=O)NC(=O)C1c1ccncc1 + ClCl | reverse of the chlorination of a saturated carbon | 116.2 |
| CC1C(=O)NC(=O)C1c1ccnc([N+](=O)[O-])c1 + O -> CC1C(=O)NC(=O)C1c1ccncc1 + O[N+](=O)[O-] | reverse of the nitration of the aromatic ring with nitric acid | 118.3 |
| CC1C(=O)NC(=O)C1c1ccncc1[N+](=O)[O-] + O -> CC1C(=O)NC(=O)C1c1ccncc1 + O[N+](=O)[O-] | reverse of the nitration of the aromatic ring with nitric acid | 113.2 |
| C#C + CC1CCCC(F)O1 -> C#CC1CCCC(F)O1 + C | reverse of the exchange of groups with methane | -1.2 |
| C#CC1CCC(Cl)C(F)O1 + Cl -> C#CC1CCCC(F)O1 + ClCl | reverse of the chlorination of a saturated carbon | 127.5 |
| C=CC1CCCC(F)O1 -> C#CC1CCCC(F)O1 + [H][H] | reverse of the hydrogenation of the C#C bond to C=C | 188.1 |
| C#CC1CC(Cl)CC(F)O1 + Cl -> C#CC1CCCC(F)O1 + ClCl | reverse of the chlorination of a saturated carbon | 128.4 |